Calculated positions (bohr), relaxed molecules. Atoms in the order of the SMILES, hydrogens last

NC(=O)CS(N)(=O)=O:

atom x y z
N1 -3.496 -0.710 -1.149
C2 -2.174 1.476 -1.137
O3 -2.462 3.157 -2.671
C4 -0.323 1.810 1.042
S5 1.771 -0.742 1.600
N6 3.180 -1.102 -1.126
O7 3.582 0.101 3.406
O8 0.280 -2.961 2.034
H9 -4.704 -0.996 -2.582
H10 -3.036 -2.129 0.025
H11 -1.334 2.055 2.822
H12 0.819 3.473 0.666
H13 2.880 -2.832 -1.865
H14 5.020 -0.601 -1.069

Bonds of each atom but hydrogen, with their lengths:
N1: C2 2.555, H9 1.896, H10 1.898
C2: N1 2.555, O3 2.294, C4 2.879
O3: C2 2.294
C4: C2 2.879, S5 3.348, H11 2.062, H12 2.052
S5: C4 3.348, N6 3.090, O7 2.693, O8 2.708
N6: S5 3.090, H13 1.905, H14 1.908
O7: S5 2.693
O8: S5 2.708

C[S@](=O)/C=N/C(=O)C[C@@H]1CO1:

atom x y z
C1 1.416 5.630 0.575
S2 3.515 4.427 -1.827
O3 2.747 5.580 -4.250
C4 2.087 1.332 -1.773
N5 2.862 -0.308 -0.225
C6 1.701 -2.719 -0.285
O7 1.914 -4.131 -2.058
C8 0.261 -3.366 2.092
C9 -2.520 -2.829 1.724
C10 -3.825 -3.318 -0.655
O11 -3.113 -0.788 0.049
H12 -0.525 5.393 -0.057
H13 1.866 7.621 0.791
H14 1.768 4.610 2.325
H15 0.589 1.080 -3.170
H16 0.979 -2.248 3.662
H17 0.533 -5.364 2.505
H18 -3.635 -2.841 3.440
H19 -2.778 -4.095 -2.229
H20 -5.839 -3.667 -0.625

Bonds of each atom but hydrogen, with their lengths:
C1: S2 3.409, H12 2.055, H13 2.053, H14 2.056
S2: C1 3.409, O3 2.791, C4 3.409
O3: S2 2.791
C4: S2 3.409, N5 2.385, H15 2.064
N5: C4 2.385, C6 2.677
C6: N5 2.677, O7 2.277, C8 2.853
O7: C6 2.277
C8: C6 2.853, C9 2.856, H16 2.057, H17 2.058
C9: C8 2.856, C10 2.757, O11 2.706, H18 2.046
C10: C9 2.757, O11 2.721, H19 2.044, H20 2.044
O11: C9 2.706, C10 2.721

C4=N5 E: S2 and C6 on opposite sides

C#CC[C@H](N)F:

atom x y z
C1 -4.585 -0.086 -0.149
C2 -2.534 -0.123 0.839
C3 -0.016 -0.133 1.968
C4 2.061 -0.401 0.001
N5 1.852 1.431 -1.919
F6 1.935 -2.884 -0.949
H7 -6.406 -0.070 -0.992
H8 0.146 -1.693 3.301
H9 0.288 1.625 2.995
H10 3.906 -0.259 0.897
H11 3.218 1.234 -3.232
H12 0.137 1.357 -2.760

Bonds of each atom but hydrogen, with their lengths:
C1: C2 2.277, H7 2.007
C2: C1 2.277, C3 2.760
C3: C2 2.760, C4 2.873, H8 2.058, H9 2.059
C4: C3 2.873, N5 2.662, F6 2.662, H10 2.056
N5: C4 2.662, H11 1.905, H12 1.912
F6: C4 2.662

C4 [C@H]: H10, N5, F6 anticlockwise seen from C3